# Reaction thermochemistry (calculated, gas phase, 298.15 K, ±3 kJ/mol)

reaction	type	ΔH (kJ/mol)
CC(C)C1(Cl)CCCCC1C(F)(F)F + hydrogen chloride, Cl = CC(C)C1CCCCC1C(F)(F)F + chlorine, ClCl	reverse of the chlorination of a saturated carbon	120.5